## Conformers, computed (gas phase, atoms numbered as in the SMILES, hydrogens last, ±0.004 eV)

### Cc1ccc(-c2cccc(/C=C\B(O)O)c2)cc1

| conformer | shape | energy above the lowest (eV) |
| --- | --- | --- |
| 1 | C4-C5-C6-C7 -141°; C9-C10-C11-C12 -49°; C11-C12-B13-O14 -11°; C12-B13-O14-H29 4°; C12-B13-O15-H30 178° | 0.000 |
| 2 | C4-C5-C6-C7 -38°; C9-C10-C11-C12 42°; C11-C12-B13-O14 25°; C12-B13-O14-H29 -4°; C12-B13-O15-H30 3° | 0.098 |
| 3 | C4-C5-C6-C7 -141°; C9-C10-C11-C12 -140°; C11-C12-B13-O14 -163°; C12-B13-O14-H29 -177°; C12-B13-O15-H30 178° | 0.223 |

### Cc1ccc(-c2cccc(/C=C\Br)c2)cc1

| conformer | shape | energy above the lowest (eV) |
| --- | --- | --- |
| 1 | C4-C5-C6-C7 -37°; C9-C10-C11-C12 -147° | 0.000 |
| 2 | C4-C5-C6-C7 -144°; C9-C10-C11-C12 143° | 0.001 |
| 3 | C4-C5-C6-C7 -142°; C9-C10-C11-C12 32° | 0.016 |

### Cc1ccc(-c2cccc(/C=C/[C@H]3CO3)c2)cc1

| conformer | shape | energy above the lowest (eV) |
| --- | --- | --- |
| 1 | C4-C5-C6-C7 -141°; C9-C10-C11-C12 16°; C11-C12-C13-C14 154° | 0.000 |
| 2 | C4-C5-C6-C7 -39°; C9-C10-C11-C12 -13°; C11-C12-C13-C14 -70° | 0.025 |
| 3 | C4-C5-C6-C7 -38°; C9-C10-C11-C12 -166°; C11-C12-C13-C14 -68° | 0.028 |
| 4 | C4-C5-C6-C7 143°; C9-C10-C11-C12 -166°; C11-C12-C13-C14 -68° | 0.028 |
| 5 | C4-C5-C6-C7 -38°; C9-C10-C11-C12 15°; C11-C12-C13-C14 -67° | 0.028 |

### Cc1ccc(-c2cccc(/C=C\C=O)c2)cc1

| conformer | shape | energy above the lowest (eV) |
| --- | --- | --- |
| 1 | C4-C5-C6-C7 144°; C9-C10-C11-C12 -141°; C11-C12-C13-O14 -172° | 0.000 |
| 2 | C4-C5-C6-C7 -39°; C9-C10-C11-C12 -41°; C11-C12-C13-O14 173° | 0.010 |
| 3 | C4-C5-C6-C7 37°; C9-C10-C11-C12 -41°; C11-C12-C13-O14 173° | 0.012 |
| 4 | C4-C5-C6-C7 -141°; C9-C10-C11-C12 -40°; C11-C12-C13-O14 172° | 0.012 |
| 5 | C4-C5-C6-C7 -40°; C9-C10-C11-C12 -93°; C11-C12-C13-O14 -180° | 0.081 |

### Cc1ccc(-c2cccc(/C=C/CC#N)c2)cc1

| conformer | shape | energy above the lowest (eV) |
| --- | --- | --- |
| 1 | C4-C5-C6-C7 38°; C9-C10-C11-C12 6°; C11-C12-C13-C14 -1° | 0.000 |
| 2 | C4-C5-C6-C7 38°; C9-C10-C11-C12 162°; C11-C12-C13-C14 -1° | 0.002 |
| 3 | C4-C5-C6-C7 -141°; C9-C10-C11-C12 -166°; C11-C12-C13-C14 124° | 0.028 |
| 4 | C4-C5-C6-C7 -39°; C9-C10-C11-C12 -178°; C11-C12-C13-C14 -123° | 0.029 |
| 5 | C4-C5-C6-C7 141°; C9-C10-C11-C12 -172°; C11-C12-C13-C14 -124° | 0.029 |

### Cc1ccc(/C=C\c2cccc(C)c2)cc1

| conformer | shape | energy above the lowest (eV) |
| --- | --- | --- |
| 1 | C4-C5-C6-C7 -39°; C6-C7-C8-C9 142° | 0.000 |
| 2 | C4-C5-C6-C7 -142°; C6-C7-C8-C9 -142° | 0.001 |
| 3 | C4-C5-C6-C7 -145°; C6-C7-C8-C9 41° | 0.009 |
| 4 | C4-C5-C6-C7 38°; C6-C7-C8-C9 41° | 0.009 |
| 5 | C4-C5-C6-C7 -145°; C6-C7-C8-C9 41° | 0.011 |